# Calculated reaction enthalpies from bond strengths (gas phase, 298.15 K, bond dissociation enthalpies in kJ/mol, machine-learned potential, ±2 kJ/mol)

C#CCOCN + water (O) -> NCOO + propyne (C#CC); broken O-C in C#CCOCN 299.8, O-H in water (O) 496.4; formed O-O in NCOO 188.3, C-H in propyne (C#CC) 382.9; ΔH 796.2 - 571.2 = 225.0 kJ/mol

C#CCOCN(C)C + chloromethane (CCl) -> propyne (C#CC) + CN(C)COCCl; broken C-C in C#CCOCN(C)C 498.8, C-Cl in chloromethane (CCl) 349.7; formed C-C in propyne (C#CC) 528.0, C-Cl in CN(C)COCCl 348.5; ΔH 848.5 - 876.5 = -28.0 kJ/mol